Calculated geometry (isolated molecules, Å, at the energy minimum)

31
C9H17NO3S
H -0.792 2.212 -1.024
H 2.358 -0.401 -4.095
O -0.118 0.819 -3.328
C 0.075 -0.352 -0.507
C 2.109 -0.490 -3.040
H 1.882 0.854 -0.466
C 0.163 2.163 -0.497
H -0.990 -2.860 3.091
C 0.881 0.878 -0.906
H 0.577 -1.278 -0.787
H 0.359 -1.729 3.188
C -0.078 2.170 1.014
H -2.163 -1.740 -0.131
N -0.765 -1.627 1.433
H -2.851 -1.153 1.397
C -0.796 0.916 1.465
O -1.805 0.950 2.133
H 0.748 3.031 -0.793
H -0.665 3.032 1.321
C -2.125 -1.839 0.951
H 0.885 2.208 1.533
H -1.301 -1.150 3.447
O 1.979 2.094 -2.934
H 0.859 -0.380 1.471
C -0.678 -1.840 2.869
H 3.016 -0.484 -2.441
H 1.517 -1.383 -2.869
S 1.153 0.950 -2.673
H -0.880 -0.317 -1.032
C -0.139 -0.392 1.014
H -2.414 -2.860 1.195

Structure: CN(C)[C@H]1C[C@@H](S(C)(=O)=O)CCC1=O

23
C9H11N3
H 1.316 -1.048 1.392
C 0.452 -0.995 -3.196
C 0.782 1.037 0.838
H 0.215 -3.103 -2.879
N 0.578 0.248 -2.681
C 0.459 -0.887 -0.560
N 0.620 1.388 -0.579
C -0.827 -0.669 1.631
H 1.783 1.300 1.182
H 0.460 -1.068 -4.275
C 0.517 -0.505 0.890
H -0.530 2.687 1.402
H 0.004 1.666 2.744
C -1.492 0.703 1.522
H -1.416 -1.481 1.209
H -2.282 0.853 2.255
H -1.924 0.834 0.528
C 0.565 0.269 -1.363
H -0.638 -0.903 2.680
C -0.316 1.661 1.699
C 0.320 -2.130 -2.422
H 1.024 2.229 -0.950
N 0.328 -2.087 -1.067

Structure: c1cnc2c(n1)N[C@H]1CCC[C@@H]21

22
C9H9F3O
H -2.148 -0.003 -1.880
F -0.513 -2.946 0.150
H 0.417 -0.466 -1.176
H 1.986 1.118 3.033
H -0.247 -0.475 0.461
C 1.855 1.609 -0.890
H -3.257 -2.050 -1.249
C -0.419 -0.124 -0.557
H 0.447 3.005 -0.249
H -0.053 1.912 1.960
C 0.663 1.946 -0.100
O -0.501 1.293 -0.596
C 0.835 1.697 1.377
H 3.676 1.082 -2.133
C -1.707 -0.631 -1.117
C -1.827 -2.704 0.261
F -2.027 -2.246 1.507
H 2.834 1.040 1.389
C 2.824 1.324 -1.548
F -2.454 -3.882 0.173
C 1.945 1.259 1.963
C -2.330 -1.758 -0.781

Structure: C#C[C@H](C=C)OC/C=C\C(F)(F)F